Heats of reaction, calculated (isolated molecules, 298.15 K, ±3 kJ/mol)

reaction	type	heat of reaction (kJ/mol)
CC(Cl)c1ccc2cc(N)oc2c1 → C=Cc1ccc2cc(N)oc2c1 + Cl (hydrogen chloride)	reverse of the addition of hydrogen chloride to the C=C bond	59
C=Cc1ccc2cc(N)oc2c1[N+](=O)[O-] + O (water) → C=Cc1ccc2cc(N)oc2c1 + O[N+](=O)[O-] (nitric acid)	reverse of the nitration of the aromatic ring with nitric acid	98
CC(Br)c1ccc2cc(N)oc2c1 → C=Cc1ccc2cc(N)oc2c1 + Br (hydrogen bromide)	reverse of the addition of hydrogen bromide to the C=C bond	69
Nc1cc2ccc(C(Br)CBr)cc2o1 → C=Cc1ccc2cc(N)oc2c1 + BrBr (bromine)	reverse of the addition of bromine to the C=C bond	112
NCC(=O)c1cc(Cl)ccc1[N+](=O)[O-] + O (water) → NCC(=O)c1cccc(Cl)c1 + O[N+](=O)[O-] (nitric acid)	reverse of the nitration of the aromatic ring with nitric acid	102
NCC(O)(O)c1cccc(Cl)c1 → NCC(=O)c1cccc(Cl)c1 + O (water)	reverse of the hydration of the carbonyl group	32
COC(O)(CN)c1cccc(Cl)c1 → NCC(=O)c1cccc(Cl)c1 + CO (methanol)	reverse of the addition of methanol to the carbonyl group	51
NC(Cl)C(=O)c1cccc(Cl)c1 + Cl (hydrogen chloride) → NCC(=O)c1cccc(Cl)c1 + ClCl (chlorine)	reverse of the chlorination of a saturated carbon	136
C=CC(CBr)c1nnsn1 → C#CC(CBr)c1nnsn1 + [H][H] (hydrogen)	reverse of the hydrogenation of the C#C bond to C=C	181
C#CC(Cl)(CBr)c1nnsn1 + Cl (hydrogen chloride) → C#CC(CBr)c1nnsn1 + ClCl (chlorine)	reverse of the chlorination of a saturated carbon	100
C#CCc1nnsn1 + CCBr (bromoethane) → C#CC(CBr)c1nnsn1 + C (methane)	reverse of the exchange of groups with methane	-12
C#CC(CCl)c1nnsn1 + Br (hydrogen bromide) → C#CC(CBr)c1nnsn1 + Cl (hydrogen chloride)	reverse of the exchange of bromine for chlorine	-9
NCC(O)CC(C=O)c1ccco1 → NCC=CC(C=O)c1ccco1 + O (water)	reverse of the addition of water to the C=C bond	63
NCC=CC(CO)c1ccco1 → NCC=CC(C=O)c1ccco1 + [H][H] (hydrogen)	reverse of the hydrogenation of the C=O bond	80
NCC(Cl)CC(C=O)c1ccco1 → NCC=CC(C=O)c1ccco1 + Cl (hydrogen chloride)	reverse of the addition of hydrogen chloride to the C=C bond	77
C=CC(C=O)c1ccco1 + CCN (ethylamine) → NCC=CC(C=O)c1ccco1 + C (methane)	reverse of the exchange of groups with methane	-22
CC(=O)NC(CO)CCCc1ccc([N+](=O)[O-])cc1 + O (water) → CC(=O)NC(CO)CCCc1ccccc1 + O[N+](=O)[O-] (nitric acid)	reverse of the nitration of the aromatic ring with nitric acid	131
CC(=O)NC(CO)CCCc1ccccc1[N+](=O)[O-] + O (water) → CC(=O)NC(CO)CCCc1ccccc1 + O[N+](=O)[O-] (nitric acid)	reverse of the nitration of the aromatic ring with nitric acid	126
CC(=O)NCCCCc1ccccc1 + CCO (ethanol) → CC(=O)NC(CO)CCCc1ccccc1 + C (methane)	reverse of the exchange of groups with methane	-22
CC(=O)O (acetic acid) + NC(CO)CCCc1ccccc1 → CC(=O)NC(CO)CCCc1ccccc1 + O (water)	reverse of the hydrolysis of the C(=O)-N bond	-17